Vibrations of FC(F)[SiH2]OCOc1ccccc1, C8H10F2O2Si (calculated, isolated molecules, harmonic)

Harmonic vibrations (cm^-1): 25, 32, 49, 77, 89, 135, 181, 234, 280, 286, 301, 395, 420, 508, 513, 542, 598, 614, 642, 704, 742, 768, 783, 792, 800, 839, 892, 912, 950, 982, 1001, 1017, 1045, 1050, 1081, 1104, 1114, 1124, 1171, 1183, 1197, 1256, 1312, 1341, 1355, 1360, 1366, 1448, 1493, 1532, 1538, 1640, 1651, 2262, 2310, 3062, 3081, 3121, 3188, 3195, 3205, 3213, 3221
Zero-point energy: 445 kJ/mol
Entropy at 298.15 K (vibrations below 60 cm^-1 counted as 60): 477.1 J/(mol K)
Rotational constants (GHz): 1.041, 0.496, 0.414